## Geometry (calculated, gas phase, Å, at the energy minimum)

### O=C(NCOc1ccccc1)[C@@H]1CC[C@@H]2CCC[C@H]2C1, C17H23NO2

Rotational constants (GHz): 0.425, 0.374, 0.257

43
O=C(NCOc1ccccc1)[C@@H]1CC[C@@H]2CCC[C@H]2C1 C17H23NO2
C -0.404 -1.464 -2.890
O 2.859 0.842 0.173
C 0.978 2.247 0.743
H -2.695 0.289 -0.721
H -0.795 -1.839 1.722
C -0.787 0.284 2.037
H -0.377 0.024 -0.037
C 1.211 1.774 2.182
H -0.876 -3.894 -0.571
C -1.015 -2.510 -2.212
H -2.732 -1.781 0.441
H 1.273 3.300 0.672
H -0.704 2.461 -0.657
H -1.081 2.795 1.014
H -1.785 -1.355 3.096
C 0.833 -0.987 -2.462
O 1.367 0.031 -3.212
C 0.673 0.363 2.440
C -0.509 2.125 0.364
H 0.703 2.476 2.849
C -1.482 -1.073 2.088
C 1.911 1.503 -0.211
H 3.125 0.392 -2.132
H 0.822 2.189 -1.801
H 1.325 -3.038 0.173
H 2.276 1.818 2.405
H -0.868 -1.004 -3.750
C 1.462 -1.555 -1.358
H 1.250 -0.358 1.856
H -1.359 0.994 2.652
C -0.981 0.701 0.582
H -3.067 1.188 0.748
N 1.643 1.672 -1.543
C -2.686 -0.931 1.121
H -3.630 -0.900 1.662
C -0.398 -3.084 -1.103
H 2.619 1.557 -3.379
C -2.451 0.383 0.337
C 0.836 -2.603 -0.687
H 0.806 0.108 3.493
C 2.279 0.911 -2.576
H 2.407 -1.179 -0.996
H -1.976 -2.873 -2.548

### O=C(NCOc1ccccc1)[C@@H]1CC[C@H]2CCC[C@H]2C1, C17H23NO2

Rotational constants (GHz): 0.581, 0.188, 0.165

43
O=C(NCOc1ccccc1)[C@@H]1CC[C@H]2CCC[C@H]2C1 C17H23NO2
O -0.659 2.962 -2.715
C -1.458 3.579 0.833
C 0.145 -0.406 0.458
H 3.108 -1.073 0.811
H 0.742 0.442 0.114
C -0.510 -1.120 -0.735
H 0.418 -3.655 -0.229
C 0.243 4.460 -1.170
H -2.124 3.227 1.608
C -0.674 3.443 -1.431
C 0.301 5.032 0.092
H 0.268 -1.439 -1.436
H 1.223 -4.558 2.260
C -1.531 2.995 -0.431
C 1.000 -1.345 1.302
H -0.905 -4.196 0.783
H 0.895 4.789 -1.966
C -0.550 4.592 1.104
H 1.685 -3.175 3.244
C 0.300 -2.657 1.680
H 2.746 -3.941 0.526
H 3.582 -3.153 1.843
H 1.012 5.822 0.285
H -1.763 -2.833 -1.112
H -2.085 -2.012 0.401
H -2.243 2.202 -0.609
C 2.316 -1.805 0.653
C 1.456 -3.494 2.226
O -2.585 0.026 -1.142
C -1.284 -2.344 -0.262
H 1.250 -0.826 2.232
H -1.348 1.712 -4.084
C -1.412 -0.127 -1.436
C 2.643 -3.175 1.294
C -0.356 -3.308 0.464
H -2.420 1.835 -2.667
C -1.386 1.783 -3.001
H -0.468 -2.480 2.438
H -0.502 5.035 2.088
H 2.196 -1.910 -0.426
N -0.793 0.626 -2.395
H 0.183 0.462 -2.570
H -0.657 0.007 1.076

### COP(=O)(OC)c1ncccc1C, C8H12NO3P

Rotational constants (GHz): 1.137, 0.600, 0.460

25
COP(=O)(OC)c1ncccc1C C8H12NO3P
C -1.200 -0.343 -1.199
H -1.647 1.753 -1.179
N 0.802 -1.564 -0.594
H -2.451 0.835 0.083
H 1.752 3.038 1.575
O 0.651 1.905 0.229
C -2.137 0.805 -0.959
H -0.018 3.181 1.726
H 1.248 -3.245 -1.687
C -0.049 -0.544 -0.421
C 1.858 -0.957 2.436
H 0.825 3.923 0.342
H 1.822 -1.895 1.889
O -0.722 0.600 1.981
C 0.544 -2.432 -1.573
H -3.016 0.716 -1.594
C 0.812 3.086 1.030
O 1.751 0.132 1.508
P 0.332 0.547 0.966
H -2.309 -1.155 -2.843
C -0.558 -2.321 -2.409
H 2.818 -0.847 2.930
H -0.725 -3.049 -3.190
H 1.053 -0.907 3.166
C -1.436 -1.265 -2.214

### OCC[C@@]12CCCC[C@@H]3CCOC[C@@]31CC2, C14H24O2

Rotational constants (GHz): 0.857, 0.407, 0.368

40
OCC[C@@]12CCCC[C@@H]3CCOC[C@@]31CC2 C14H24O2
H -1.562 2.224 0.132
O 3.972 -0.951 -1.462
H 3.254 -1.715 0.334
H -2.547 -0.516 -2.152
H -0.163 1.783 2.168
H -4.419 0.097 -0.750
H -2.712 1.238 -2.228
C 1.768 -0.549 -0.710
C 0.468 -2.247 0.535
H -0.808 2.642 -1.376
H 3.577 0.025 0.322
H -0.336 0.383 -1.953
C 0.562 2.260 0.223
H 1.434 2.096 -0.409
C 3.197 -0.807 -0.276
C -2.444 0.404 -1.573
C 1.092 0.088 1.674
H 1.727 0.430 -1.175
C 0.745 -0.720 0.430
H -1.614 -1.221 1.802
H 0.103 -2.540 1.519
C -0.688 -2.059 -0.479
H 2.150 -0.034 1.911
C -0.740 1.949 -0.532
H -3.473 1.315 0.107
H 1.282 -2.912 0.251
H 1.533 2.149 2.120
H -1.721 0.524 1.548
C -0.993 0.536 -1.093
H 0.555 -0.338 2.524
C -3.418 0.347 -0.405
H 4.891 -1.053 -1.211
H 1.546 -1.267 -1.501
H -1.606 -2.616 -0.310
C -1.759 -0.449 1.048
O -3.063 -0.659 0.527
C 0.749 1.598 1.596
H 0.544 3.337 0.408
C -0.722 -0.562 -0.073
H -0.362 -2.211 -1.507